# Electron affinities of radicals (calculated, isolated molecules, 298.15 K, ±0.02 eV)

| radical | anion | electron affinity (eV) |
| --- | --- | --- |
| [NH]c1ccc(C=O)cn1 | [NH-]c1ccc(C=O)cn1 | 2.813 |
| C=C(C=Cc1ccc(F)cc1)C([NH])=O | C=C(C=Cc1ccc(F)cc1)C([NH-])=O | 3.160 |